**Interaction energies of Cl/C=C/C1CC1 and acetaldehyde, CC=O, Cl···C, computed (gas phase, molecules kept rigid in the shapes that they have in contact, zero with the same shapes far apart, from a machine-learned potential, ±0.004 eV)**

distance (Å): energy (eV)
- 3.10: -0.104
- 3.30: -0.167
- 3.50: -0.182
- 3.70: -0.174
- 3.90: -0.156
- 4.20: -0.126
- 4.50: -0.098
- 5.00: -0.064
- 5.50: -0.042
- 6.50: -0.019
- 7.50: -0.010
- 9.50: -0.004